## Tautomeric equilibria (calculated, gas phase, 298.15 K, from a machine-learned potential, ±1.5 kJ/mol)

tautomer A: tautomer B | ΔH (A to B) (kJ/mol) | ΔG (A to B) (kJ/mol) | B at equilibrium (%)
- Nc1cnc(Cl)[nH]1: Nc1c[nH]c(Cl)n1 | -9 | -7 | 94
- Nc1c[nH]c(=S)[nH]1: Nc1c[nH]c(S)n1 | 16 | 13 | <1
- Nc1cnc(S)[nH]1: Nc1c[nH]c(S)n1 | -11 | -8 | 96
- Nc1cnc[nH]1: Nc1c[nH]cn1 | -10 | -8 | 96
- NC1=NC(C=O)C=N1: Nc1nc(C=O)c[nH]1 | -58 | -56 | >99
- N=c1[nH]cc(C=O)[nH]1: Nc1nc(C=O)c[nH]1 | -31 | -31 | >99
- Nc1ncc(C=O)[nH]1: Nc1nc(C=O)c[nH]1 | 15 | 14 | <1
- N=C1N=CC(C=O)N1: Nc1nc(C=O)c[nH]1 | -81 | -80 | >99